Geometry and vibrations of CC(=O)/C=C/CC(C)C, C8H14O (computed, isolated molecules, Å, at the energy minimum):

Frequencies (harmonic, cm-1): 37, 60, 83, 144, 146, 192, 227, 256, 270, 306, 387, 403, 431, 534, 549, 585, 796, 814, 867, 906, 933, 963, 980, 1009, 1012, 1048, 1064, 1146, 1162, 1202, 1243, 1283, 1297, 1321, 1338, 1372, 1384, 1397, 1408, 1424, 1479, 1481, 1488, 1494, 1501, 1511, 1516, 1693, 1735, 3013, 3019, 3027, 3030, 3047, 3069, 3099, 3104, 3112, 3117, 3119, 3144, 3165, 3170
Zero-point energy: 533.0 kJ/mol
Entropy at 298.15 K (vibrations below 60 cm^-1 counted as 60): 432.8 J/(mol K)
Rotational constants (GHz): 3.957, 0.609, 0.603

23
CC(=O)/C=C/CC(C)C C8H14O
C -0.88 0.11 -0.16
H 3.12 -0.06 0.38
O -2.37 -1.51 -2.97
H -2.56 0.83 -3.77
H -1.31 -1.88 -0.70
H -0.93 1.15 -0.47
C 2.09 -0.40 0.29
C -1.97 -0.58 -2.30
H -2.67 1.45 -2.10
H 1.68 -0.88 2.99
H -1.10 1.30 -2.88
C -1.35 -0.83 -0.98
H 1.21 1.41 1.02
C -0.26 -0.15 1.17
H 2.72 0.53 2.79
C 1.19 0.34 1.27
C 1.70 0.17 2.70
C -2.08 0.84 -2.79
H -0.85 0.36 1.94
H 1.08 0.73 3.41
H -0.30 -1.22 1.39
H 1.77 -0.26 -0.74
H 2.07 -1.47 0.50